## Electron affinities of radicals (computed, isolated molecules, 298.15 K, machine-learned potential, ±3 kJ/mol)

{"radical": "C=CC1SC1OC(=O)c1ccc(C(C)[CH]C#N)nn1", "anion": "C=CC1SC1OC(=O)c1ccc(C(C)[CH-]C#N)nn1", "electron_affinity_kj_per_mol": 210}
{"radical": "CCc1ncccc1C([NH])=O", "anion": "CCc1ncccc1C([NH-])=O", "electron_affinity_kj_per_mol": 311}
{"radical": "c1ccc(CCCC2CCCC([N]C3CCCCC3)C2)nc1", "anion": "c1ccc(CCCC2CCCC([N-]C3CCCCC3)C2)nc1", "electron_affinity_kj_per_mol": 92}
{"radical": "CSC[N]C(=O)OCF", "anion": "CSC[N-]C(=O)OCF", "electron_affinity_kj_per_mol": 317}